A distorted molecule, calculated positions (Å) and forces (eV/Å, ±0.009). Atoms in the order of the SMILES, hydrogens last

OB(O)[C@@H]1CCC=C[C@@H]1c1ccccc1:

Energy above the relaxed shape: 0.353 eV

| atom | x (Å) | y (Å) | z (Å) | Fx (eV/Å) | Fy (eV/Å) | Fz (eV/Å) |
| --- | --- | --- | --- | --- | --- | --- |
| O1 | -2.952 | -0.508 | 1.351 | 0.985 | 1.104 | -0.385 |
| B2 | -1.825 | 0.009 | 0.656 | -1.804 | -2.659 | 0.860 |
| O3 | -1.739 | 1.316 | 0.560 | -0.501 | 1.590 | 0.351 |
| C4 | -0.921 | -1.102 | -0.003 | 0.425 | 1.114 | -2.271 |
| C5 | -0.988 | -2.436 | 0.681 | 0.000 | -0.740 | -0.358 |
| C6 | -0.430 | -2.347 | 2.076 | 0.222 | 0.026 | 0.150 |
| C7 | 0.828 | -1.548 | 2.135 | 1.150 | -0.452 | 0.262 |
| C8 | 1.314 | -0.860 | 1.097 | 0.380 | 0.438 | 0.120 |
| C9 | 0.586 | -0.702 | -0.209 | 0.040 | -1.287 | 0.262 |
| C10 | 0.846 | 0.598 | -0.895 | -0.803 | 0.518 | 0.383 |
| C11 | 1.244 | 1.736 | -0.207 | 0.174 | 0.625 | -0.374 |
| C12 | 1.387 | 2.969 | -0.870 | 0.101 | -0.639 | 0.324 |
| C13 | 1.134 | 3.061 | -2.226 | -0.162 | -0.951 | 0.438 |
| C14 | 0.698 | 1.922 | -2.909 | -0.243 | 0.623 | -1.390 |
| C15 | 0.520 | 0.734 | -2.240 | 0.304 | -0.861 | -0.572 |
| H16 | -3.451 | 0.240 | 1.713 | 0.117 | -0.407 | -0.183 |
| H17 | -0.983 | 1.642 | 0.101 | 0.767 | 0.331 | -0.468 |
| H18 | -1.312 | -1.202 | -1.079 | 0.199 | 0.068 | 1.342 |
| H19 | -2.021 | -2.792 | 0.721 | 0.160 | -0.013 | -0.080 |
| H20 | -0.386 | -3.159 | 0.098 | -0.304 | 0.179 | 0.229 |
| H21 | -1.136 | -1.892 | 2.734 | -0.776 | 0.401 | 0.480 |
| H22 | -0.292 | -3.340 | 2.481 | 0.329 | -0.308 | 0.108 |
| H23 | 1.469 | -1.648 | 3.031 | -0.555 | 0.169 | -0.485 |
| H24 | 2.298 | -0.377 | 1.173 | -0.412 | -0.240 | 0.063 |
| H25 | 1.000 | -1.469 | -0.888 | -0.093 | 0.084 | 0.114 |
| H26 | 1.444 | 1.685 | 0.844 | 0.094 | -0.039 | 0.346 |
| H27 | 1.736 | 3.818 | -0.306 | -0.027 | 0.181 | 0.003 |
| H28 | 1.285 | 3.974 | -2.724 | 0.086 | 0.921 | -0.604 |
| H29 | 0.490 | 1.979 | -4.009 | 0.208 | -0.058 | 1.216 |
| H30 | 0.222 | -0.160 | -2.791 | -0.062 | 0.280 | 0.118 |